Bond dissociation enthalpy by substituent, calculated (isolated molecules, 298.15 K, from a machine-learned potential, ±2 kJ/mol):

substituent: molecule, product, bond dissociation enthalpy (kJ/mol)
vinyl: C=CCC#CCC(C)(C)C, [CH2]C=C + [C]#CCC(C)(C)C, 459
ethynyl: C#CCC#CCC(C)(C)C, C#C[CH2] + [C]#CCC(C)(C)C, 463
phenyl: CC(C)(C)CC#CCc1ccccc1, [C]#CCC(C)(C)C + [CH2]c1ccccc1, 468
cyano: CC(C)(C)CC#CCC#N, [C]#CCC(C)(C)C + [CH2]C#N, 478
dimethylamino: CN(C)CC#CCC(C)(C)C, [CH2]N(C)C + [C]#CCC(C)(C)C, 485
acetamido: CC(=O)NCC#CCC(C)(C)C, [CH2]NC(C)=O + [C]#CCC(C)(C)C, 486
amino: CC(C)(C)CC#CCN, [C]#CCC(C)(C)C + [CH2]N, 486
formyl: CC(C)(C)CC#CCC=O, [C]#CCC(C)(C)C + [CH2]C=O, 486
methylthio: CSCC#CCC(C)(C)C, [CH2]SC + [C]#CCC(C)(C)C, 487
mercapto: CC(C)(C)CC#CCS, [C]#CCC(C)(C)C + [CH2]S, 488
acetyl: CC(=O)CC#CCC(C)(C)C, [CH2]C(C)=O + [C]#CCC(C)(C)C, 494
carboxy: CC(C)(C)CC#CCC(=O)O, [C]#CCC(C)(C)C + [CH2]C(=O)O, 497
methoxycarbonyl: COC(=O)CC#CCC(C)(C)C, [CH2]C(=O)OC + [C]#CCC(C)(C)C, 498
methoxy: COCC#CCC(C)(C)C, [CH2]OC + [C]#CCC(C)(C)C, 499
hydroxy: CC(C)(C)CC#CCO, [C]#CCC(C)(C)C + [CH2]O, 499
chloro: CC(C)(C)CC#CCCl, [C]#CCC(C)(C)C + [CH2]Cl, 502
acetoxy: CC(=O)OCC#CCC(C)(C)C, [CH2]OC(C)=O + [C]#CCC(C)(C)C, 509
nitro: CC(C)(C)CC#CC[N+](=O)[O-], [C]#CCC(C)(C)C + [CH2][N+](=O)[O-], 509
cyclopropyl: CC(C)(C)CC#CCC1CC1, [C]#CCC(C)(C)C + [CH2]C1CC1, 511
carbamoyl: CC(C)(C)CC#CCC(N)=O, [C]#CCC(C)(C)C + [CH2]C(N)=O, 511
bromo: CC(C)(C)CC#CCBr, [C]#CCC(C)(C)C + [CH2]Br, 511
fluoro: CC(C)(C)CC#CCF, [C]#CCC(C)(C)C + [CH2]F, 515
methyl: CCC#CCC(C)(C)C, [CH2]C + [C]#CCC(C)(C)C, 518
ethyl: CCCC#CCC(C)(C)C, [CH2]CC + [C]#CCC(C)(C)C, 522
H: CC#CCC(C)(C)C, [CH3] + [C]#CCC(C)(C)C, 523
isopropyl: CC(C)CC#CCC(C)(C)C, [CH2]C(C)C + [C]#CCC(C)(C)C, 524
aminomethyl: CC(C)(C)CC#CCCN, [C]#CCC(C)(C)C + [CH2]CN, 525
benzyl: CC(C)(C)CC#CCCc1ccccc1, [C]#CCC(C)(C)C + [CH2]Cc1ccccc1, 526
hydroxymethyl: CC(C)(C)CC#CCCO, [C]#CCC(C)(C)C + [CH2]CO, 526
trifluoromethyl: CC(C)(C)CC#CCC(F)(F)F, [C]#CCC(C)(C)C + [CH2]C(F)(F)F, 527
tert-butyl: CC(C)(C)CC#CCC(C)(C)C, [CH2]C(C)(C)C + [C]#CCC(C)(C)C, 529
methylsulfonyl: CC(C)(C)CC#CCS(C)(=O)=O, [C]#CCC(C)(C)C + [CH2]S(C)(=O)=O, 531

dimethylamino: CN(C)c1cccc(F)c1, CN(C)c1[c]c(F)ccc1 + [H], 477
acetyl: CC(=O)c1cccc(F)c1, CC(=O)c1[c]c(F)ccc1 + [H], 479
vinyl: C=Cc1cccc(F)c1, C=Cc1[c]c(F)ccc1 + [H], 480
methyl: Cc1cccc(F)c1, Cc1[c]c(F)ccc1 + [H], 481
benzyl: Fc1cccc(Cc2ccccc2)c1, Fc1[c]c(Cc2ccccc2)ccc1 + [H], 482
H: Fc1ccccc1 (fluorobenzene), Fc1[c]cccc1 + [H], 482
fluoromethyl: FCc1cccc(F)c1, FCc1[c]c(F)ccc1 + [H], 483
methoxy: COc1cccc(F)c1, COc1[c]c(F)ccc1 + [H], 483
2-furyl: Fc1cccc(-c2ccco2)c1, Fc1[c]c(-c2ccco2)ccc1 + [H], 483
amino: Nc1cccc(F)c1, Nc1[c]c(F)ccc1 + [H], 485
ethynyl: C#Cc1cccc(F)c1, C#Cc1[c]c(F)ccc1 + [H], 488
chloro: Fc1cccc(Cl)c1, Fc1[c]c(Cl)ccc1 + [H], 490
nitro: O=[N+]([O-])c1cccc(F)c1, O=[N+]([O-])c1[c]c(F)ccc1 + [H], 495

formyl: CC#CCC(=O)C=O, CC#C[CH]C(=O)C=O + [H], 342
H: CC#CCC=O, CC#C[CH]C=O + [H], 342
silyl: CC#CCC(=O)[SiH3], CC#C[CH]C(=O)[SiH3] + [H], 342
acetyl: CC#CCC(=O)C(C)=O, CC#C[CH]C(=O)C(C)=O + [H], 343
fluoro: CC#CCC(=O)F, CC#C[CH]C(=O)F + [H], 348
bromo: CC#CCC(=O)Br, CC#C[CH]C(=O)Br + [H], 351
acetoxy: CC#CCC(=O)OC(C)=O, CC#C[CH]C(=O)OC(C)=O + [H], 353
acetamido: CC#CCC(=O)NC(C)=O, CC#C[CH]C(=O)NC(C)=O + [H], 355